Calculated conformers of CC1=C[C@H]1C1CC1 (gas phase, atoms numbered as in the SMILES, hydrogens last, machine-learned potential, ±0.4 kJ/mol)

conformer	shape	ΔE (kJ/mol)
1	C3-C4-C5-C6 54°	0.0
2	C3-C4-C5-C6 -116°	1.0

17
CC1=C[C@H]1C1CC1 conformer 1, 0.0 kJ/mol
C 2.0910 0.7499 0.5806
C 1.1697 -0.4024 0.6080
C 0.6350 -1.4169 1.2113
C 0.1676 -1.1801 -0.2013
C -1.1906 -0.6268 -0.5121
C -1.6288 0.6624 0.1126
C -1.2941 0.6169 -1.3538
H 2.6165 0.8576 1.5270
H 1.5437 1.6704 0.3759
H 2.8236 0.6266 -0.2172
H 0.5449 -2.0391 2.0819
H 0.5474 -1.8414 -0.9797
H -1.9641 -1.3678 -0.6702
H -2.6654 0.7718 0.3915
H -0.9291 1.1502 0.7755
H -0.3637 1.0687 -1.6670
H -2.1035 0.6999 -2.0630

17
CC1=C[C@H]1C1CC1 conformer 2, 1.0 kJ/mol
C 1.6907 1.5669 -1.4583
C 1.2641 1.0081 -0.1615
C 1.1619 1.0746 1.1302
C 0.5357 -0.1339 0.4879
C -0.9485 -0.2749 0.3669
C -1.6442 -1.3848 1.1041
C -1.5113 -1.4440 -0.3931
H 2.1943 2.5229 -1.3315
H 2.3662 0.8762 -1.9634
H 0.8269 1.7069 -2.1079
H 1.3445 1.5979 2.0506
H 1.0481 -1.0942 0.5761
H -1.4856 0.6617 0.2846
H -2.6214 -1.1922 1.5195
H -1.0230 -2.0495 1.6868
H -0.8001 -2.1477 -0.8018
H -2.3983 -1.2939 -0.9892